Reaction enthalpies from bond strengths (computed, isolated molecules, 298.15 K, bond dissociation enthalpies in kJ/mol, ±3 kJ/mol):

CC(=O)NCCc1cccc(C(C)=O)c1 + ClCl -> CC(=O)NCCc1cccc(Cl)c1 + CC(=O)Cl; broken C-C in CC(=O)NCCc1cccc(C(C)=O)c1 410.5, Cl-Cl in ClCl 242.0; formed C-Cl in CC(=O)NCCc1cccc(Cl)c1 405.9, C-Cl in CC(=O)Cl 352.4; ΔH 652.5 - 758.3 = -105.8 kJ/mol